Isomers of C14H15N3O2 (calculated, gas phase, 298.15 K, ±3 kJ/mol)

isomer: relative enthalpy (kJ/mol)
CC(C)OC(=O)c1[nH]cnc1/N=C/c1ccccc1: 0
C[C@@]1(CNC(=O)c2ccccc2)CCc2onnc21: 162
CCO[C@@]1(/N=C/c2ccc3nnccc3c2)CCO1: 256